**Geometry, computed (isolated molecules, Å, at the energy minimum)**

ONCS[C@H]1CSC[C@H]1C#Cc1ncn[nH]1, C9H12N4OS2:

Rotational constants (GHz): 0.650, 0.220, 0.181

28
C9H12N4OS2
C -0.72 0.97 -1.47
C 3.49 1.94 3.87
H -2.46 -2.65 -1.10
H 2.60 0.17 -2.20
H -1.71 1.17 -1.86
H -4.20 -0.53 -0.16
H -3.18 -2.57 0.51
C -0.55 -0.51 -1.16
H -4.15 -0.75 -2.65
C -2.82 -1.98 -0.33
S -1.41 -1.04 0.35
H 1.18 -1.82 -1.03
H 1.49 -0.83 -3.16
C 1.95 0.41 1.13
C 0.97 -0.75 -1.06
O -3.51 -0.49 -1.98
H 4.30 2.39 4.42
N 3.62 1.46 2.61
N -3.95 -1.25 -0.84
N 2.28 1.83 4.39
H 0.62 1.02 3.48
N 1.60 1.24 3.39
C 1.52 -0.12 0.14
H -0.93 -1.10 -1.99
H -0.55 1.56 -0.57
C 2.41 1.02 2.33
C 1.56 -0.13 -2.33
S 0.54 1.35 -2.72

ONCSc1cc(B(O)O)cc(B(O)O)n1, C6H10B2N2O5S:

Rotational constants (GHz): 0.535, 0.306, 0.205

26
C6H10B2N2O5S
H -0.83 0.10 2.83
H 2.80 0.66 0.43
H 3.27 -0.51 -2.69
O -4.28 -0.74 0.62
B 1.79 0.59 2.03
C -0.76 0.13 1.75
O -3.63 -0.28 2.82
N 0.66 0.43 -0.15
O 2.13 -1.49 -3.90
H 2.59 0.75 3.78
H -5.12 -0.89 1.06
C 0.48 0.38 1.19
O 2.98 0.73 1.38
C -1.88 -0.09 0.93
S -0.22 0.30 -2.69
H -2.49 -0.22 -1.12
H 1.63 -2.25 -3.60
C -0.39 0.23 -0.94
H 1.91 1.22 -2.12
H 1.69 0.94 -3.87
B -3.31 -0.38 1.50
C -1.67 -0.04 -0.44
N 2.28 -0.73 -2.69
C 1.56 0.52 -2.87
O 1.72 0.63 3.38
H -2.91 -0.00 3.38

ONCSc1ccc2c(c1)C[C@](NO)(C(F)(F)F)N2, C10H12F3N3O2S:

Rotational constants (GHz): 0.770, 0.160, 0.146

31
C10H12F3N3O2S
H 1.23 5.38 0.44
N 2.74 4.04 0.15
O 2.92 2.64 -0.09
H 1.47 -1.77 -0.51
C 0.57 0.82 0.89
S 0.40 3.49 1.58
H 3.43 2.63 -0.91
N -1.39 -1.56 -0.96
F 0.70 -4.49 -0.63
C 1.33 4.31 0.24
C 0.08 -0.32 0.30
H -2.62 -4.34 0.64
H 0.85 4.08 -0.71
H 3.16 4.17 1.06
C -0.16 2.00 0.79
C -1.87 0.86 -0.51
C 0.65 -1.71 0.22
C -0.15 -3.64 -1.22
H 1.02 -2.11 1.17
N -1.18 -3.13 0.91
C -1.38 2.01 0.10
C -0.56 -2.53 -0.27
H 1.52 0.82 1.42
H -2.37 -1.84 -1.00
F 0.46 -3.16 -2.30
H -2.81 0.88 -1.05
O -2.57 -3.38 0.63
F -1.20 -4.35 -1.64
H -1.22 -2.42 1.63
H -1.94 2.93 0.05
C -1.12 -0.30 -0.41

ONCSc1ccccc1, C7H9NOS:

Rotational constants (GHz): 2.192, 0.749, 0.653

19
C7H9NOS
N -2.58 0.53 -0.18
C -1.78 1.68 0.14
H -0.12 -0.86 -1.79
C 0.50 -0.78 -0.90
H 2.73 -0.46 2.23
H 1.06 -2.85 -0.91
H 2.49 -2.65 1.10
C 1.44 0.56 0.87
H -2.03 -0.32 -0.03
S -0.25 1.87 -0.86
C 2.11 -0.55 1.36
H -2.36 2.58 -0.04
H -2.10 0.78 -2.02
C 1.17 -1.89 -0.41
C 0.63 0.45 -0.26
H 1.54 1.52 1.36
O -2.92 0.55 -1.56
H -1.50 1.62 1.19
C 1.97 -1.78 0.72

ONCSc1ncc(Cl)cc1[C@H](O)c1nc(NO)cs1, C10H11ClN4O3S2:

Rotational constants (GHz): 0.326, 0.206, 0.162

31
C10H11ClN4O3S2
C -0.16 -2.16 0.22
H 0.38 -3.08 0.44
H 1.55 0.35 4.13
S -1.89 -0.35 -1.87
H -2.02 -1.73 0.01
H 2.35 -2.54 -0.59
S 1.37 -1.48 2.49
O -1.97 1.94 0.23
N 0.48 -0.19 -3.00
H 2.26 0.02 -4.01
Cl 4.13 -1.64 -2.63
C 0.10 -1.21 1.37
O -1.50 -2.53 0.13
H -1.03 3.02 -1.07
C 0.47 -1.59 -1.05
C 0.99 -0.01 3.28
C -0.16 -0.74 -1.97
H -1.23 1.67 -2.95
H -2.83 1.77 -2.14
N -1.10 2.02 -0.91
N -0.75 1.72 3.05
H -0.99 2.28 2.24
C 1.81 -1.88 -1.27
H -0.45 2.62 4.68
H -1.67 1.10 0.63
C -1.79 1.44 -2.05
C -0.08 0.56 2.67
O 0.08 2.51 3.88
C 1.77 -0.45 -3.18
C 2.47 -1.31 -2.34
N -0.58 -0.11 1.58

ONCc1cnc2c(n1)[C@H](Cl)C[C@H](O)[C@@H]2F, C9H11ClFN3O2:

Rotational constants (GHz): 0.747, 0.315, 0.251

27
C9H11ClFN3O2
C -1.60 -0.23 -1.63
N -0.13 2.85 -2.84
H -2.43 -0.28 -2.32
C 1.56 -1.04 2.11
H 0.42 1.10 -3.74
C -0.51 0.60 -1.89
H -1.52 4.08 -2.44
F -0.34 -3.04 1.23
H 1.47 1.04 1.56
C -0.41 1.45 -3.13
H 0.68 2.87 -2.23
H -1.32 1.39 -3.71
N -1.68 -0.96 -0.53
Cl 3.15 0.12 0.25
O 0.15 -2.15 3.75
C 1.56 0.07 1.07
H 2.24 -0.79 2.92
C 0.44 -0.07 0.07
N 0.50 0.68 -1.03
C 0.16 -1.25 2.66
H -0.24 -0.31 3.04
H 0.32 -3.03 3.39
C -0.75 -1.74 1.55
H 1.91 -1.96 1.65
O -1.19 3.31 -1.98
H -1.78 -1.82 1.88
C -0.65 -0.89 0.32